Computed positions (Å) and forces (kcal/mol/Å, ±0.2), a distorted molecule. Atoms in the order of the SMILES, hydrogens last

# NC(=O)/C=C\C[N+](=O)[O-]

Energy above the relaxed shape: 189.9 kcal/mol

atom,x (Å),y (Å),z (Å),Fx (kcal/mol/Å),Fy (kcal/mol/Å),Fz (kcal/mol/Å)
N1,0.058,-2.523,-1.588,-393.9,-61.6,-59.8
C2,0.143,-1.660,-0.860,196.1,451.0,256.4
O3,1.258,-0.897,-0.919,-39.4,-65.0,11.8
C4,-0.763,-0.853,0.024,-113.0,-107.2,-90.3
C5,-0.663,0.394,0.358,-15.5,35.5,99.0
C6,0.624,0.939,0.621,-83.6,193.4,-183.9
N7,0.207,2.523,1.255,54.7,-64.0,75.6
O8,-0.547,2.430,2.327,41.3,34.2,-78.0
O9,1.136,3.320,1.013,-60.5,-4.9,18.1
H10,0.471,-3.115,-1.934,274.0,-287.1,-185.0
H11,-0.914,-2.915,-1.668,13.5,12.2,7.3
H12,-1.827,-1.126,-0.201,10.4,-5.9,20.3
H13,-1.498,0.968,0.977,32.2,-33.7,-42.7
H14,0.971,1.537,-0.536,-7.6,-54.1,79.5
H15,1.363,0.623,1.161,91.2,-42.7,71.7